Calculated bond lengths and angles (gas phase, atoms numbered as in the SMILES, hydrogens last)

C=C/C=C\c1cccc(N(C)C)c1

bond: length (Å)
C1=C2: 1.340
C2-C3: 1.453
C3=C4: 1.347
C4-C5: 1.471
C5:C6: 1.397
C6:C7: 1.387
C7:C8: 1.389
C8:C9: 1.405
C9-N10: 1.391
N10-C11: 1.448
N10-C12: 1.448
C9:C13: 1.404
C13:C5: 1.396

angle: value (degrees)
C1-C2-C3: 122.7
C2-C3-C4: 126.9
C3-C4-C5: 127.5
C4-C5-C6: 119.0
C4-C5-C13: 121.5
C6-C5-C13: 119.5
C5-C6-C7: 119.4
C6-C7-C8: 121.2
C7-C8-C9: 120.5
C8-C9-N10: 121.2
C8-C9-C13: 117.8
N10-C9-C13: 121.0
C9-N10-C11: 117.4
C9-N10-C12: 117.6

C=C[C@H]1CCC[C@H]1C1CC1

bond: length (Å)
C1=C2: 1.333
C2-C3: 1.492
C3-C4: 1.541
C4-C5: 1.546
C5-C6: 1.540
C6-C7: 1.531
C7-C8: 1.508
C8-C9: 1.502
C9-C10: 1.505
C7-C3: 1.542
C10-C8: 1.501

angle: value (degrees)
C1-C2-C3: 124.5
C2-C3-C4: 113.6
C2-C3-C7: 115.7
C4-C3-C7: 103.1
C3-C4-C5: 105.8
C4-C5-C6: 105.6
C5-C6-C7: 104.7
C6-C7-C8: 111.8
C6-C7-C3: 101.5
C8-C7-C3: 113.1
C7-C8-C9: 118.8
C7-C8-C10: 119.5
C9-C8-C10: 60.2
C8-C9-C10: 59.9

C=C[C@H]1CCC[C@@H]1C1CC1

bond: length (Å)
C1=C2: 1.332
C2-C3: 1.491
C3-C4: 1.532
C4-C5: 1.539
C5-C6: 1.545
C6-C7: 1.535
C7-C8: 1.500
C8-C9: 1.503
C9-C10: 1.505
C7-C3: 1.537
C10-C8: 1.500

angle: value (degrees)
C1-C2-C3: 125.0
C2-C3-C4: 113.8
C2-C3-C7: 114.5
C4-C3-C7: 102.0
C3-C4-C5: 104.9
C4-C5-C6: 105.5
C5-C6-C7: 106.0
C6-C7-C8: 113.9
C6-C7-C3: 103.0
C8-C7-C3: 114.8
C7-C8-C9: 119.5
C7-C8-C10: 120.2
C9-C8-C10: 60.1
C8-C9-C10: 59.8

CS(=O)(=O)NCCl

bond: length (Å)
C1-S2: 1.763
S2=O3: 1.424
S2=O4: 1.425
S2-N5: 1.643
N5-C6: 1.416
C6-Cl7: 1.817

angle: value (degrees)
C1-S2-O3: 107.8
C1-S2-O4: 107.6
C1-S2-N5: 106.8
O3-S2-O4: 122.4
O3-S2-N5: 105.3
O4-S2-N5: 106.0
S2-N5-C6: 121.9
N5-C6-Cl7: 114.3